Deprotonation enthalpies (calculated, isolated molecules, 298.15 K, machine-learned potential, ±1.9 kJ/mol):

CS(=O)C1(C)OCCO1

ion formed             atom  deprotonation enthalpy (kJ/mol)
[CH2-]S(=O)C1(C)OCCO1  C     1558

C#CC(=C)C1CO1

ion formed        atom  deprotonation enthalpy (kJ/mol)
[C-]#CC(=C)C1CO1  C     1544

C=C(B(O)O)C1CO1

ion formed          atom  deprotonation enthalpy (kJ/mol)
C=C(B([O-])O)C1CO1  O     1483